# Reaction enthalpies from bond strengths (calculated, isolated molecules, 298.15 K, bond dissociation enthalpies in kJ/mol, from a machine-learned potential, ±2 kJ/mol)

CCc1cccnc1OC(C)=O + ClCl -> CC(=O)Oc1ncccc1C(C)Cl + Cl; broken C-H in CCc1cccnc1OC(C)=O 368.2, Cl-Cl in ClCl 242.0; formed C-Cl in CC(=O)Oc1ncccc1C(C)Cl 302.8, H-Cl in Cl 431.1; ΔH 610.2 - 733.9 = -123.7 kJ/mol